**Calculated electron affinities of radicals (isolated molecules, 298.15 K, ±0.5 kcal/mol)**

{"radical": "CCCOC(=O)[CH]C(N)=O", "anion": "CCCOC(=O)[CH-]C(N)=O", "electron_affinity_kcal_per_mol": 62.1}
{"radical": "CCCOC(=O)CC([NH])=O", "anion": "CCCOC(=O)CC([NH-])=O", "electron_affinity_kcal_per_mol": 73.3}
{"radical": "CCCOC(=O)[CH]C=O", "anion": "CCCOC(=O)[CH-]C=O", "electron_affinity_kcal_per_mol": 66.3}
{"radical": "CCCOC(=O)[CH]CN", "anion": "CCCOC(=O)[CH-]CN", "electron_affinity_kcal_per_mol": 41.0}
{"radical": "CCCOC(=O)CC[NH]", "anion": "CCCOC(=O)CC[NH-]", "electron_affinity_kcal_per_mol": 24.1}
{"radical": "CCCOC(=O)[CH]F", "anion": "CCCOC(=O)[CH-]F", "electron_affinity_kcal_per_mol": 37.5}
{"radical": "CCCOC(=O)[CH]O", "anion": "CCCOC(=O)[CH-]O", "electron_affinity_kcal_per_mol": 27.8}
{"radical": "CCCOC(=O)C[O]", "anion": "CCCOC(=O)C[O-]", "electron_affinity_kcal_per_mol": 54.7}
{"radical": "CCCOC(=O)[CH]P(=O)(OC)OC", "anion": "CCCOC(=O)[CH-]P(=O)(OC)OC", "electron_affinity_kcal_per_mol": 63.3}